Computed vibrations (isolated molecules, harmonic):

N=C(Cc1ccc(N)cc1)C(N)=O, C9H11N3O:

Vibrational wavenumbers, cm⁻¹: 28, 38, 56, 60, 172, 202, 274, 279, 298, 346, 385, 389, 401, 416, 492, 521, 540, 609, 635, 637, 652, 713, 727, 785, 813, 833, 849, 873, 910, 957, 972, 990, 1034, 1036, 1093, 1101, 1144, 1197, 1199, 1234, 1283, 1308, 1340, 1353, 1358, 1453, 1459, 1472, 1562, 1599, 1633, 1658, 1676, 1691, 1766, 3056, 3094, 3168, 3168, 3183, 3185, 3434, 3569, 3596, 3671, 3746
Zero-point energy: 5.292 eV
Entropy at 298.15 K (vibrations below 60 cm^-1 counted as 60): 463.7 J/(mol K)
Rotational constants (GHz): 2.568, 0.339, 0.335

CC(C)(C)[C@H](N)C(=O)NCOC(F)(F)F, C8H15F3N2O2:

Vibrational wavenumbers, cm⁻¹: 31, 31, 37, 65, 82, 117, 188, 197, 226, 255, 263, 275, 290, 298, 323, 337, 380, 384, 410, 424, 444, 462, 529, 564, 606, 636, 661, 681, 705, 723, 803, 841, 872, 908, 938, 954, 957, 968, 1032, 1044, 1050, 1114, 1128, 1147, 1162, 1182, 1236, 1248, 1263, 1287, 1303, 1320, 1351, 1363, 1368, 1401, 1409, 1435, 1447, 1487, 1494, 1496, 1503, 1512, 1518, 1529, 1546, 1663, 1765, 3014, 3024, 3032, 3036, 3100, 3103, 3107, 3110, 3111, 3117, 3141, 3194, 3513, 3597, 3602
Zero-point energy: 6.662 eV
Entropy at 298.15 K (vibrations below 60 cm^-1 counted as 60): 529.7 J/(mol K)
Rotational constants (GHz): 1.040, 0.326, 0.308

N#Cc1ccc(/C=C\OCBr)cc1, C10H8BrNO:

Vibrational wavenumbers, cm⁻¹: 13, 27, 65, 96, 110, 155, 217, 271, 285, 357, 391, 408, 455, 523, 548, 575, 621, 650, 678, 730, 766, 775, 830, 852, 863, 933, 938, 978, 994, 1035, 1040, 1134, 1154, 1200, 1224, 1231, 1257, 1298, 1318, 1339, 1352, 1437, 1452, 1506, 1547, 1599, 1657, 1710, 2278, 3095, 3174, 3184, 3195, 3204, 3206, 3210, 3246
Zero-point energy: 4.239 eV
Entropy at 298.15 K (vibrations below 60 cm^-1 counted as 60): 468.2 J/(mol K)
Rotational constants (GHz): 1.802, 0.182, 0.172